# Enthalpies of homolysis (computed, gas phase, 298.15 K, some bonds left out, ±2 kJ/mol)

## C=Cc1cccc(C=CCC(=O)OC)c1

bond: radicals formed; enthalpy of homolysis (kJ/mol)
C-C: [CH]=C (vinyl radical) + COC(=O)CC=Cc1c[c]ccc1; 484.6
C-C: C=Cc1c[c]ccc1 + [CH]=CCC(=O)OC; 488.6
C-C: [CH]=Cc1cccc(C=C)c1 + [CH2]C(=O)OC; 405.4
C-C: [CH2]C=Cc1cccc(C=C)c1 + CO[C]=O; 310.0
C-O: C=Cc1cccc(C=CC[C]=O)c1 + C[O] (methoxy radical); 418.8
C-O: C=Cc1cccc(C=CCC([O])=O)c1 + [CH3] (methyl radical); 366.9
C-H: [CH]=Cc1cccc(C=CCC(=O)OC)c1 + [H] (hydrogen atom); 467.8
C-H: C=[C]c1cccc(C=CCC(=O)OC)c1 + [H] (hydrogen atom); 431.7
C-H: C=Cc1[c]ccc(C=CCC(=O)OC)c1 + [H] (hydrogen atom); 470.5
C-H: C=Cc1c[c]cc(C=CCC(=O)OC)c1 + [H] (hydrogen atom); 471.9
C-H: C=Cc1cc[c]c(C=CCC(=O)OC)c1 + [H] (hydrogen atom); 471.2
C-H: C=Cc1cccc([C]=CCC(=O)OC)c1 + [H] (hydrogen atom); 439.6
C-H: C=Cc1cccc(C=[C]CC(=O)OC)c1 + [H] (hydrogen atom); 457.4
C-H: C=Cc1cccc(C=C[CH]C(=O)OC)c1 + [H] (hydrogen atom); 321.3
C-H: [CH2]OC(=O)CC=Cc1cccc(C=C)c1 + [H] (hydrogen atom); 417.6
C-H: C=Cc1[c]c(C=CCC(=O)OC)ccc1 + [H] (hydrogen atom); 468.7

## CC(C)(C)CC(N)O

C-C: [CH3] (methyl radical) + C[C](C)CC(N)O; 354.7
C-C: C[C](C)C (tert-butyl radical) + [CH2]C(N)O; 356.9
C-C: [CH2]C(C)(C)C + N[CH]O; 355.3
C-N: CC(C)(C)C[CH]O + [NH2] (amino radical); 363.3
C-O: CC(C)(C)C[CH]N + [OH] (hydroxyl radical); 386.5
C-H: [CH2]C(C)(C)CC(N)O + [H] (hydrogen atom); 426.5
C-H: CC(C)(C)[CH]C(N)O + [H] (hydrogen atom); 414.0
C-H: CC(C)(C)C[C](N)O + [H] (hydrogen atom); 390.5
N-H: CC(C)(C)CC([NH])O + [H] (hydrogen atom); 422.4
O-H: CC(C)(C)CC(N)[O] + [H] (hydrogen atom); 437.0

## CN(C)CC(O)(C#N)c1ccc(F)cc1

C-N: [CH3] (methyl radical) + C[N]CC(O)(C#N)c1ccc(F)cc1; 328.7
C-N: C[N]C + [CH2]C(O)(C#N)c1ccc(F)cc1; 353.0
C-C: [CH2]N(C)C + N#C[C](O)c1ccc(F)cc1; 263.6
C-O: CN(C)C[C](C#N)c1ccc(F)cc1 + [OH] (hydroxyl radical); 324.2
C-C: CN(C)C[C](O)c1ccc(F)cc1 + [C]#N; 416.3
C-C: CN(C)C[C](O)C#N + Fc1cc[c]cc1; 373.2
C-F: CN(C)CC(O)(C#N)c1cc[c]cc1 + [F] (fluorine atom); 529.9
C-H: [CH2]N(C)CC(O)(C#N)c1ccc(F)cc1 + [H] (hydrogen atom); 391.7
C-H: CN(C)[CH]C(O)(C#N)c1ccc(F)cc1 + [H] (hydrogen atom); 394.4
C-H: CN(C)CC(O)(C#N)c1[c]cc(F)cc1 + [H] (hydrogen atom); 474.7
C-H: CN(C)CC(O)(C#N)c1c[c]c(F)cc1 + [H] (hydrogen atom); 482.3

## CC(=O)Oc1ccc([N+](=O)[O-])s1

C-C: [CH3] (methyl radical) + O=[C]Oc1ccc([N+](=O)[O-])s1; 396.4
C-O: C[C]=O (acetyl radical) + [O]c1ccc([N+](=O)[O-])s1; 257.9
C-O: CC([O])=O + O=[N+]([O-])c1cc[c]s1; 418.8
C-H: [CH2]C(=O)Oc1ccc([N+](=O)[O-])s1 + [H] (hydrogen atom); 411.1
C-H: CC(=O)Oc1[c]cc([N+](=O)[O-])s1 + [H] (hydrogen atom); 487.5
C-H: CC(=O)Oc1c[c]c([N+](=O)[O-])s1 + [H] (hydrogen atom); 494.5
C-N: CC(=O)Oc1cc[c]s1 + O=[N+][O-]; 313.1

## Nc1ccc(-c2cccs2)cc1 (2-(4-aminophenyl)thiophene)

C-N: [NH2] (amino radical) + [c]1ccc(-c2cccs2)cc1; 437.4
C-C: Nc1cc[c]cc1 + [c]1cccs1; 520.8
N-H: [NH]c1ccc(-c2cccs2)cc1 + [H] (hydrogen atom); 371.1
C-H: Nc1[c]cc(-c2cccs2)cc1 + [H] (hydrogen atom); 473.6
C-H: Nc1c[c]c(-c2cccs2)cc1 + [H] (hydrogen atom); 470.8
C-H: Nc1ccc(-c2[c]ccs2)cc1 + [H] (hydrogen atom); 481.2
C-H: Nc1ccc(-c2c[c]cs2)cc1 + [H] (hydrogen atom); 482.0
C-H: Nc1ccc(-c2cc[c]s2)cc1 + [H] (hydrogen atom); 491.6

## C=CCOc1cccc(CN)c1

C-C: [CH]=C (vinyl radical) + [CH2]Oc1cccc(CN)c1; 408.2
C-O: [CH2]C=C (allyl radical) + NCc1cccc([O])c1; 212.7
C-O: C=CC[O] + NCc1c[c]ccc1; 425.9
C-C: C=CCOc1c[c]ccc1 + [CH2]N; 397.4
C-N: [CH2]c1cccc(OCC=C)c1 + [NH2] (amino radical); 305.3
C-H: [CH]=CCOc1cccc(CN)c1 + [H] (hydrogen atom); 466.8
C-H: C=[C]COc1cccc(CN)c1 + [H] (hydrogen atom); 455.8
C-H: C=C[CH]Oc1cccc(CN)c1 + [H] (hydrogen atom); 342.3
C-H: C=CCOc1[c]ccc(CN)c1 + [H] (hydrogen atom); 471.8
C-H: C=CCOc1c[c]cc(CN)c1 + [H] (hydrogen atom); 469.8
C-H: C=CCOc1cc[c]c(CN)c1 + [H] (hydrogen atom); 474.6
C-H: C=CCOc1cccc([CH]N)c1 + [H] (hydrogen atom); 335.3
N-H: C=CCOc1cccc(C[NH])c1 + [H] (hydrogen atom); 420.5
C-H: C=CCOc1[c]c(CN)ccc1 + [H] (hydrogen atom); 470.2

## Cc1cc(Cl)cc(C2CC2)c1

C-C: [CH3] (methyl radical) + Clc1c[c]cc(C2CC2)c1; 432.7
C-Cl: Cc1c[c]cc(C2CC2)c1 + [Cl] (chlorine atom); 406.4
C-C: Cc1c[c]cc(Cl)c1 + [CH]1CC1; 472.3
C-H: [CH2]c1cc(Cl)cc(C2CC2)c1 + [H] (hydrogen atom); 375.5
C-H: Cc1[c]c(Cl)cc(C2CC2)c1 + [H] (hydrogen atom); 480.1
C-H: Cc1cc(Cl)[c]c(C2CC2)c1 + [H] (hydrogen atom); 477.7
C-H: Cc1cc(Cl)cc([C]2CC2)c1 + [H] (hydrogen atom); 408.7
C-H: Cc1cc(Cl)cc(C2[CH]C2)c1 + [H] (hydrogen atom); 453.4
C-H: Cc1[c]c(C2CC2)cc(Cl)c1 + [H] (hydrogen atom); 471.7

## N#CCCC(C#N)C(=O)O

C-C: [C]#N + [CH2]CC(C#N)C(=O)O; 503.9
C-C: [CH2]C#N + [CH2]C(C#N)C(=O)O; 354.0
C-C: [CH2]CC#N + N#C[CH]C(=O)O; 336.2
C-C: N#CCC[CH]C(=O)O + [C]#N; 456.5
C-C: N#C[CH]CCC#N + O=[C]O; 338.1
C-O: N#CCCC([C]=O)C#N + [OH] (hydroxyl radical); 461.1
C-H: N#C[CH]CC(C#N)C(=O)O + [H] (hydrogen atom); 393.6
C-H: N#CC[CH]C(C#N)C(=O)O + [H] (hydrogen atom); 428.8
C-H: N#CCC[C](C#N)C(=O)O + [H] (hydrogen atom); 369.5
O-H: N#CCCC(C#N)C([O])=O + [H] (hydrogen atom); 468.7